Geometry of CN(C)[C@H]1C[C@@H](/N=N/c2cccc3c2ccc2ncccc23)C1, C19H20N4 (computed, isolated molecules, Å, at the energy minimum)

43
C19H20N4
H -3.10 -1.66 -5.95
H 4.22 1.20 2.66
H 4.20 1.15 4.66
N -0.09 -0.45 0.07
H -0.90 -0.91 2.30
H -3.27 -1.15 -3.53
C -2.28 0.48 -2.47
H -1.06 -2.29 -3.18
H 4.02 0.97 7.12
C 3.31 0.92 0.76
H -3.18 0.81 -1.96
H 4.17 1.29 0.22
C 1.09 -0.06 2.15
C 1.08 0.03 0.74
C -3.51 0.88 -5.23
C 1.09 -0.19 4.98
C -2.39 -0.50 -3.65
C -1.39 -0.56 -1.75
H -3.44 1.33 -6.22
H 2.15 0.54 -1.03
C 2.23 0.38 2.86
C -0.04 -0.57 2.87
H 1.94 0.03 8.12
C 3.33 0.87 2.14
C 2.04 0.12 7.04
H -1.33 -1.58 -5.78
H -1.67 1.34 -2.76
H -0.88 -1.02 4.78
H -1.95 -1.21 -1.08
N -0.22 -0.03 -1.09
H -4.44 0.29 -5.18
H -2.15 -0.55 -6.96
C -0.04 -0.64 4.22
C 2.18 0.50 0.05
N 1.00 -0.29 6.33
H -0.24 -0.75 -3.58
C 3.21 0.65 6.48
N -2.33 0.07 -4.98
C -1.12 -1.20 -3.13
C -2.22 -0.99 -5.97
H -3.57 1.68 -4.49
C 3.30 0.74 5.11
C 2.23 0.32 4.31

Rotational constants (GHz): 0.906, 0.087, 0.082